Proton affinities (calculated, gas phase, 298.15 K, machine-learned potential, ±0.03 eV):

**CC(CCCc1ccccc1)C(N)=O**

ion formed	atom	proton affinity (eV)
CC(CCCc1ccccc1)C(N)=[OH+]	O	9.529

**CC(CCCc1ccccc1)N(C)C**

ion formed	atom	proton affinity (eV)
CC(CCCc1ccccc1)[NH+](C)C	N	10.462

**CC(CCCl)C(=O)O**

ion formed	atom	proton affinity (eV)
CC(CCCl)C(O)=[OH+]	O	8.584